## Reaction thermochemistry, calculated (gas phase, 298.15 K, machine-learned potential, ±4 kJ/mol)

reaction,type,ΔH (kJ/mol),Gibbs energy of reaction (kJ/mol)
O=C(Oc1cccc2nccnc12)c1nccnc1[N+](=O)[O-] + O ⇌ O=C(Oc1cccc2nccnc12)c1cnccn1 + O[N+](=O)[O-],reverse of the nitration of the aromatic ring with nitric acid,88.1,80.8
O=C(Oc1cccc([N+](=O)[O-])c1)C1CC2CCCNC2C1 + O ⇌ O=C(Oc1ccccc1)C1CC2CCCNC2C1 + O[N+](=O)[O-],reverse of the nitration of the aromatic ring with nitric acid,123.5,117.3
O=C(Oc1ccc(Cl)cc1)C1CCC2CCCCC2C1 + Cl ⇌ O=C(Oc1ccccc1)C1CCC2CCCCC2C1 + ClCl,reverse of the chlorination of the aromatic ring,121.1,117.8
O=C(Oc1ccccc1)C1OCCCC1Cl + Cl ⇌ O=C(Oc1ccccc1)C1CCCCO1 + ClCl,reverse of the chlorination of a saturated carbon,126.9,124.9
O=C(Oc1ccc(Cl)cc1F)c1ccccn1 + Cl ⇌ O=C(Oc1ccccc1F)c1ccccn1 + ClCl,reverse of the chlorination of the aromatic ring,118.3,115.1
O=C(Oc1ccc([N+](=O)[O-])nn1)N1CCCSC1 + O ⇌ O=C(Oc1cccnn1)N1CCCSC1 + O[N+](=O)[O-],reverse of the nitration of the aromatic ring with nitric acid,105.4,98.8
O=C(Oc1cc(Cl)n[nH]1)c1ccccc1 + Cl ⇌ O=C(Oc1ccn[nH]1)c1ccccc1 + ClCl,reverse of the chlorination of the aromatic ring,115.8,113.3